Geometry, computed (isolated molecules, Å, at the energy minimum):

39
C14H19N3O3
O -0.931 3.944 1.502
H -0.119 2.005 -0.523
C -0.830 1.478 0.116
C -2.124 2.272 0.229
C 3.984 -3.546 -0.798
N 2.184 -2.295 -1.482
C 0.199 -0.656 -0.586
C 3.491 -3.684 0.515
C -1.098 0.070 -0.429
C 5.648 -3.996 -2.398
C -2.110 -0.668 0.436
H -1.811 6.261 0.754
H -0.371 1.404 1.105
O -2.867 4.490 0.507
H -1.677 -0.821 1.428
H -4.109 -0.394 1.199
H 4.051 -4.247 1.246
H -2.298 -1.659 0.025
H 5.810 -2.947 -2.636
H -4.072 2.102 1.150
H -1.511 0.182 -1.441
O 5.159 -4.139 -1.063
C 1.676 -2.374 -0.267
C 2.295 -3.087 0.780
N 0.432 -1.767 -0.007
N 3.360 -2.892 -1.752
H 0.956 -0.186 -1.219
H -3.874 0.210 -0.431
C -2.734 5.792 1.086
H -2.747 1.456 2.116
H 1.817 -3.137 1.746
H 4.943 -4.413 -3.112
C -1.873 3.638 0.814
H 6.584 -4.543 -2.415
C -3.146 1.529 1.100
C -3.403 0.130 0.553
H -3.595 6.353 0.744
H -2.726 5.723 2.171
H -2.563 2.414 -0.763

Structure: COC(=O)[C@@H]1CCC[C@H](/C=N/c2ccc(OC)nn2)C1

39
C14H19N3O3
C -0.523 0.779 1.707
C -1.324 -1.466 0.888
C -2.099 2.689 1.847
C -1.449 4.877 2.343
C -0.138 -0.496 0.953
H 4.739 -0.977 -2.495
N 1.619 -2.217 -2.342
H 4.320 -0.853 0.007
C 3.813 -1.283 -2.034
H -3.225 0.226 2.037
H -0.756 0.528 2.748
H -1.026 -2.343 0.315
C -2.925 0.473 1.016
H 1.039 -1.803 -4.839
O 2.996 -1.880 -4.146
C -1.752 1.442 1.073
N 1.386 -2.126 -1.017
H -1.571 -1.796 1.902
H -1.422 4.680 3.411
H -1.480 1.755 0.061
H 0.146 -0.240 -0.069
O -3.025 2.808 2.609
H -3.380 -1.488 0.244
H -0.653 5.554 2.056
H -2.419 5.294 2.084
H 2.301 -2.401 -5.955
C 2.321 -1.637 -0.222
H 1.697 -3.430 -4.623
H 0.921 -1.229 2.730
C 1.018 -1.152 1.646
O -1.213 3.672 1.606
H 0.312 1.480 1.718
C -2.539 -0.793 0.262
N 2.101 -1.622 1.164
C 2.769 -1.805 -2.825
C 3.583 -1.214 -0.694
H -3.783 0.957 0.548
H -2.311 -0.546 -0.779
C 1.932 -2.416 -4.935

Structure: COC(=O)[C@@H]1CCC[C@H](/C=N\c2ccc(OC)nn2)C1

31
C12H15NO3
H -1.813 0.404 0.959
H -0.460 -4.227 -1.227
H -1.959 4.980 1.224
H 2.705 -0.527 -0.386
C 0.222 -3.410 -1.042
C 1.275 -3.178 -1.928
H 1.729 -0.482 1.971
C 0.942 -1.543 0.307
H -0.340 2.284 2.073
H -0.355 -0.469 3.015
C 2.171 -2.132 -1.692
H -2.345 2.068 -0.811
N 1.579 -4.688 -4.013
C 2.001 -1.327 -0.576
O -1.537 3.044 0.813
C -1.029 0.764 0.293
H -1.063 4.731 -0.292
C 0.760 -0.617 1.476
H 2.990 -1.965 -2.375
C 0.059 -2.593 0.069
H 1.072 1.205 0.392
C 0.297 0.776 1.041
H -0.749 -2.767 0.762
O -0.169 -1.171 2.381
C -1.854 4.341 0.353
H -0.628 2.481 -0.950
H -0.962 0.070 -0.546
C 1.443 -4.015 -3.080
O 0.212 1.512 2.253
C -1.402 2.123 -0.259
H -2.794 4.332 -0.205

Structure: COCC[C@@H](O)[C@@H](O)c1ccc(C#N)cc1

35
C12H21NO
H -0.296 2.890 -0.154
H -0.428 -2.236 2.523
H -0.365 0.249 -3.407
C -0.892 0.117 -0.662
C -1.870 -1.519 1.068
H -0.291 -1.584 -3.670
C 2.872 -0.514 1.327
H -2.962 -0.452 -0.470
H -0.697 -1.977 -1.344
H 3.124 -1.360 0.672
H 3.636 -0.440 2.099
H 3.715 0.930 -0.018
C -0.636 -1.337 1.943
H 0.828 -1.828 0.442
C 1.615 0.649 -0.476
H -1.608 3.387 -1.206
H -2.746 -1.696 1.693
H 0.103 1.055 0.987
C 0.576 -0.988 1.107
H 1.469 1.578 -1.027
N -1.111 1.385 -1.368
H -2.365 0.549 0.848
C -2.110 -0.290 0.194
H -1.753 -2.409 0.447
C 0.338 0.266 0.264
C -0.430 -0.749 -2.999
H 1.840 -0.123 -1.218
H -0.797 -0.522 2.653
H -1.922 1.274 -1.963
C -0.658 -0.955 -1.702
C -1.260 2.584 -0.559
O 1.658 -0.788 2.004
H -1.964 2.497 0.277
C 2.773 0.759 0.508
H 2.615 1.601 1.185

Structure: C=C[C@@]1(NC)CCC[C@@H]2OCCC[C@H]21

8
C2H3BrFN
F 1.951 -0.370 -1.116
H 1.242 0.825 0.321
H -2.297 0.170 -0.543
N -0.278 -0.076 -0.777
H 1.050 -0.935 0.577
C 1.009 -0.128 -0.154
Br -1.366 0.389 1.800
C -1.310 0.125 -0.107

Structure: FC/N=C\Br

26
C10H9F3N2O2
N -1.119 0.205 0.369
H 0.142 1.803 0.039
F -3.812 2.215 -2.065
C 0.046 0.734 0.242
C 1.263 -1.405 0.622
H 0.313 -1.906 0.734
H 2.432 -3.166 0.943
C 3.692 -0.077 0.318
H 2.519 1.682 0.003
O -2.161 2.290 0.518
F -5.812 2.595 -1.349
N 4.860 -2.146 0.753
O -4.582 1.236 -0.216
C 1.272 -0.028 0.358
C 3.679 -1.450 0.582
C -4.868 1.681 -1.445
C 2.446 -2.105 0.733
F -5.315 0.701 -2.245
C -2.198 1.112 0.270
C 2.501 0.619 0.207
C -3.458 0.374 -0.131
H 4.810 -3.142 0.632
H -3.680 -0.363 0.638
H 5.681 -1.735 0.346
H -3.286 -0.163 -1.064
H 4.637 0.437 0.207

Structure: Nc1ccc(/C=N/C(=O)COC(F)(F)F)cc1